Conformers of O=P(O)(O)OC[C@@H](O)C1CCC1, computed (gas phase, atoms numbered as in the SMILES, hydrogens last, from a machine-learned potential, ±0.1 kcal/mol)

conformer: shape | energy above the lowest (kcal/mol)
- 1: O1-P2-O3-H13 -61°; O1-P2-O4-H14 22°; O1-P2-O5-C6 27°; P2-O5-C6-C7 75°; O5-C6-C7-O8 -58°; hydrogen bond O3-H···O8 2.01 Å | 0.00
- 2: O1-P2-O3-H13 163°; O1-P2-O4-H14 61°; O1-P2-O5-C6 -23°; P2-O5-C6-C7 -75°; O5-C6-C7-O8 54°; hydrogen bond O4-H···O8 2.05 Å; hydrogen bond O8-H···O1 2.18 Å | 0.64
- 3: O1-P2-O3-H13 50°; O1-P2-O4-H14 13°; O1-P2-O5-C6 -87°; P2-O5-C6-C7 61°; O5-C6-C7-O8 -67°; hydrogen bond O3-H···O8 2.11 Å; hydrogen bond O8-H···O1 2.06 Å | 0.68
- 4: O1-P2-O3-H13 21°; O1-P2-O4-H14 -63°; O1-P2-O5-C6 26°; P2-O5-C6-C7 73°; O5-C6-C7-O8 -53°; hydrogen bond O4-H···O8 2.04 Å; hydrogen bond O8-H···O1 2.19 Å | 1.80
- 5: O1-P2-O3-H13 64°; O1-P2-O4-H14 -19°; O1-P2-O5-C6 -23°; P2-O5-C6-C7 -77°; O5-C6-C7-O8 53°; hydrogen bond O3-H···O8 2.02 Å | 1.84